Bonds broken and formed, computed (isolated molecules, 298.15 K, bond dissociation enthalpies in kcal/mol, from a machine-learned potential, ±0.5 kcal/mol)

C#CN1CCOC(C=O)C1 + hydrogen fluoride, F → C#CN1CCOC(F)C1 + formaldehyde, C=O; broken C-C in C#CN1CCOC(C=O)C1 80.2, F-H in hydrogen fluoride, F 136.3; formed C-F in C#CN1CCOC(F)C1 117.4, C-H in formaldehyde, C=O 88.1; ΔH 216.5 - 205.5 = 11.0 kcal/mol